Computed tautomeric equilibria (isolated molecules, 298.15 K, ±1.9 kJ/mol)

tautomer A: tautomer B | ΔH (A to B) (kJ/mol) | ΔG (A to B) (kJ/mol) | B at equilibrium (%)
- OCC=C(O)NCC1CC1: O=C(CCO)NCC1CC1 | -102 | -103 | >99
- OCCC(O)=NCC1CC1: O=C(CCO)NCC1CC1 | -63 | -65 | >99
- OCCN=C(O)CCO: O=C(CCO)NCCO | -60 | -63 | >99
- OCC=C(O)NCCO: O=C(CCO)NCCO | -100 | -101 | >99
- OCC=C(O)NCCc1ccccc1: O=C(CCO)NCCc1ccccc1 | -100 | -101 | >99
- OCCC(O)=NCCc1ccccc1: O=C(CCO)NCCc1ccccc1 | -61 | -63 | >99